Electron affinities of radicals, computed (gas phase, 298.15 K, ±0.5 kcal/mol)

radical	anion	electron affinity (kcal/mol)
FC1C[N]CCO1	FC1C[N-]CCO1	27.2
[CH2]C(=O)NCC(C)(C)N(Cc1cnc(N)nn1)C1CCCCC1	[CH2-]C(=O)NCC(C)(C)N(Cc1cnc(N)nn1)C1CCCCC1	39.5
[CH2]C(=O)NN1CCC(C=O)CC1	[CH2-]C(=O)NN1CCC(C=O)CC1	42.7
C=N[CH]C=O	C=N[CH-]C=O	46.5
CC(=O)[N]N1CCC(C=O)CC1	CC(=O)[N-]N1CCC(C=O)CC1	47.6
CC(=O)NN1CC[C](C=O)CC1	CC(=O)NN1CC[C-](C=O)CC1	48.0
C[Si](C)(C)C([O])COC(F)(F)F	C[Si](C)(C)C([O-])COC(F)(F)F	49.2
CC[N]C(=O)NC1CO1	CC[N-]C(=O)NC1CO1	60.1
CCNC(=O)[N]C1CO1	CCNC(=O)[N-]C1CO1	62.3
CC(=O)[N]CC(C)(C)N(Cc1cnc(N)nn1)C1CCCCC1	CC(=O)[N-]CC(C)(C)N(Cc1cnc(N)nn1)C1CCCCC1	69.0
CC(=O)NCC(C)(C)N(Cc1cnc([NH])nn1)C1CCCCC1	CC(=O)NCC(C)(C)N(Cc1cnc([NH-])nn1)C1CCCCC1	70.4